Reaction enthalpies from bond strengths, computed (gas phase, 298.15 K, bond dissociation enthalpies in kJ/mol, ±2 kJ/mol)

C=COC(C=C)c1ccco1 + OO → C=CC(OC(=C)O)c1ccco1 + O; broken C-H in C=COC(C=C)c1ccco1 457.1, O-O in OO 209.5; formed C-O in C=CC(OC(=C)O)c1ccco1 472.8, H-O in O 496.4; ΔH 666.6 - 969.2 = -302.6 kJ/mol

CS(=O)(=O)c1ccc(CN)cn1 + [H][H] → Cc1ccc(S(C)(=O)=O)nc1 + N; broken C-N in CS(=O)(=O)c1ccc(CN)cn1 308.1, H-H in [H][H] 435.4; formed C-H in Cc1ccc(S(C)(=O)=O)nc1 376.6, N-H in N 448.6; ΔH 743.5 - 825.2 = -81.7 kJ/mol